**Geometry of C=C[C@H](S/C=C/[N+](=O)[O-])C(=C)C, C8H11NO2S (calculated, isolated molecules, Å, at the energy minimum)**

23
C=C[C@H](S/C=C/[N+](=O)[O-])C(=C)C
C 1.92 0.18 3.03
C 1.00 -0.39 2.26
C 0.70 0.07 0.87
S -1.04 0.71 0.94
C -1.31 1.12 -0.71
C -2.39 1.77 -1.14
N -2.55 2.05 -2.55
O -3.57 2.64 -2.87
O -1.67 1.69 -3.33
C 0.85 -1.00 -0.18
C 1.58 -0.76 -1.27
C 0.16 -2.31 0.06
H 2.50 1.03 2.68
H 2.12 -0.18 4.03
H 0.43 -1.23 2.63
H 1.34 0.92 0.62
H -0.56 0.81 -1.44
H -3.21 2.14 -0.55
H 2.08 0.19 -1.41
H 1.70 -1.51 -2.03
H 0.23 -2.94 -0.83
H -0.90 -2.16 0.29
H 0.61 -2.85 0.89

Rotational constants (GHz): 1.515, 0.392, 0.346